**Geometry and vibrations (computed, isolated molecules, Å, at the energy minimum)**

c1ccc(CCC[C@H]2CCCCS[C@@H]3C[C@@H]23)cc1, C17H24S

Harmonic vibrations (cm^-1): 17, 27, 37, 54, 92, 106, 133, 164, 179, 206, 236, 268, 273, 307, 336, 352, 366, 397, 411, 425, 453, 492, 514, 553, 577, 629, 642, 711, 720, 735, 755, 767, 813, 816, 840, 859, 867, 886, 921, 923, 927, 937, 987, 993, 995, 1004, 1009, 1019, 1024, 1033, 1050, 1064, 1070, 1085, 1102, 1106, 1114, 1118, 1137, 1144, 1162, 1173, 1198, 1206, 1226, 1234, 1246, 1253, 1274, 1283, 1295, 1304, 1327, 1333, 1336, 1354, 1358, 1372, 1375, 1378, 1387, 1391, 1415, 1421, 1474, 1482, 1485, 1487, 1491, 1493, 1496, 1498, 1505, 1533, 1632, 1654, 2996, 3005, 3014, 3018, 3022, 3025, 3033, 3041, 3061, 3065, 3071, 3076, 3079, 3087, 3091, 3145, 3148, 3161, 3165, 3168, 3184, 3193, 3206, 3238
Zero-point energy: 979 kJ/mol
Entropy at 298.15 K (vibrations below 60 cm^-1 counted as 60): 556.1 J/(mol K)
Rotational constants (GHz): 0.827, 0.161, 0.145

42
c1ccc(CCC[C@H]2CCCCS[C@@H]3C[C@@H]23)cc1
C -3.75 -3.74 0.85
C -2.47 -4.11 0.46
C -1.36 -3.49 1.00
C -1.50 -2.47 1.95
C -0.30 -1.76 2.51
C -0.12 -0.35 1.94
C 0.14 -0.35 0.44
C 0.19 1.04 -0.19
C 1.29 1.91 0.43
C 1.53 3.28 -0.22
C 2.63 3.39 -1.29
C 2.24 3.18 -2.76
S 2.48 1.53 -3.46
C 1.67 0.53 -2.25
C 0.41 -0.23 -2.55
C 0.36 1.00 -1.69
C -2.78 -2.10 2.34
C -3.90 -2.72 1.79
H -4.61 -4.22 0.43
H -2.34 -4.90 -0.27
H -0.36 -3.79 0.69
H -0.40 -1.69 3.60
H 0.60 -2.34 2.31
H 0.71 0.14 2.47
H -1.02 0.24 2.15
H 1.08 -0.88 0.24
H -0.65 -0.93 -0.05
H -0.78 1.52 0.01
H 1.04 2.07 1.48
H 2.22 1.34 0.43
H 1.81 3.97 0.58
H 0.59 3.67 -0.63
H 3.03 4.41 -1.23
H 3.46 2.73 -1.03
H 1.20 3.49 -2.91
H 2.85 3.81 -3.40
H 2.34 0.05 -1.54
H 0.30 -1.20 -2.08
H 0.01 -0.15 -3.55
H -0.04 1.86 -2.21
H -2.91 -1.32 3.07
H -4.89 -2.43 2.11

c1ccc(CCC[C@H]2CCCN[C@H](CNC3CC3)CC2)cc1, C20H32N2

Harmonic vibrations (cm^-1): 16, 20, 20, 45, 47, 66, 75, 101, 105, 120, 154, 164, 202, 239, 247, 280, 284, 297, 310, 320, 348, 365, 392, 410, 420, 458, 484, 490, 506, 580, 604, 608, 616, 629, 710, 712, 761, 765, 774, 799, 804, 822, 834, 839, 846, 856, 858, 864, 885, 901, 902, 922, 941, 962, 972, 986, 1003, 1004, 1011, 1019, 1028, 1043, 1049, 1050, 1073, 1074, 1076, 1087, 1101, 1112, 1115, 1132, 1140, 1142, 1165, 1172, 1182, 1186, 1196, 1197, 1203, 1226, 1231, 1237, 1247, 1250, 1252, 1285, 1290, 1299, 1310, 1323, 1333, 1334, 1340, 1353, 1363, 1369, 1378, 1385, 1391, 1395, 1399, 1410, 1416, 1419, 1429, 1460, 1473, 1479, 1482, 1487, 1490, 1491, 1497, 1500, 1505, 1509, 1516, 1522, 1525, 1533, 1632, 1654, 2888, 2938, 2974, 3004, 3013, 3024, 3026, 3034, 3036, 3043, 3048, 3055, 3060, 3067, 3068, 3078, 3079, 3085, 3087, 3088, 3108, 3148, 3154, 3164, 3167, 3183, 3192, 3205, 3239, 3251, 3502, 3523
Zero-point energy: 1293 kJ/mol
Entropy at 298.15 K (vibrations below 60 cm^-1 counted as 60): 640.7 J/(mol K)
Rotational constants (GHz): 0.935, 0.079, 0.078

54
c1ccc(CCC[C@H]2CCCN[C@H](CNC3CC3)CC2)cc1
C 3.54 -2.22 -6.47
C 3.09 -3.37 -5.82
C 2.61 -3.29 -4.52
C 2.58 -2.08 -3.84
C 2.01 -1.99 -2.45
C 0.51 -1.72 -2.47
C -0.15 -1.74 -1.09
C 0.43 -0.75 -0.07
C 0.50 0.69 -0.59
C -0.83 1.35 -0.94
C -1.33 2.32 0.13
N -1.15 1.83 1.49
C -2.08 0.81 1.93
C -2.03 0.75 3.45
N -2.35 2.05 4.03
C -2.16 2.10 5.45
C -0.79 2.45 5.93
C -1.92 3.44 6.07
C -1.76 -0.58 1.34
C -0.27 -0.92 1.29
C 3.04 -0.93 -4.49
C 3.51 -1.00 -5.80
H 3.91 -2.27 -7.48
H 3.11 -4.32 -6.34
H 2.26 -4.19 -4.02
H 2.20 -2.93 -1.91
H 2.53 -1.20 -1.89
H 0.33 -0.76 -2.96
H 0.03 -2.47 -3.10
H -0.05 -2.75 -0.67
H -1.22 -1.57 -1.22
H 1.47 -1.06 0.11
H 1.15 0.69 -1.48
H 1.01 1.30 0.16
H -0.74 1.92 -1.87
H -1.59 0.59 -1.15
H -0.74 3.23 0.06
H -2.37 2.59 -0.08
H -1.22 2.59 2.14
H -3.12 1.06 1.64
H -2.70 -0.04 3.80
H -1.01 0.50 3.76
H -3.31 2.29 3.80
H -2.71 1.37 6.05
H -0.42 1.98 6.82
H -0.06 2.65 5.16
H -2.32 3.62 7.05
H -1.93 4.28 5.39
H -2.21 -0.67 0.35
H -2.29 -1.31 1.96
H 0.26 -0.30 2.02
H -0.13 -1.96 1.59
H 3.02 0.02 -3.97
H 3.86 -0.10 -6.29